**Computed bonds broken and formed (gas phase, 298.15 K, bond dissociation enthalpies in kJ/mol, ±3 kJ/mol)**

CCc1cccc(C(=O)CC#N)c1 + [H][H] → CC + N#CCC(=O)c1ccccc1
Broken: C-C in CCc1cccc(C(=O)CC#N)c1 432, H-H in [H][H] 435
Formed: C-H in CC 423, C-H in N#CCC(=O)c1ccccc1 473
ΔH = 867 - 896 = -29 kJ/mol

CCc1cccc(C(=O)CC(C)(C)C)c1 + ClCl → Cl + CC(C)(C)CC(=O)c1cccc(CCCl)c1
Broken: H-C in CCc1cccc(C(=O)CC(C)(C)C)c1 426, Cl-Cl in ClCl 242
Formed: H-Cl in Cl 431, C-Cl in CC(C)(C)CC(=O)c1cccc(CCCl)c1 356
ΔH = 668 - 787 = -119 kJ/mol